Tautomeric equilibria (computed, isolated molecules, 298.15 K, machine-learned potential, ±1.7 kJ/mol):

| tautomer A | tautomer B | ΔH (A to B) (kJ/mol) | ΔG (A to B) (kJ/mol) | B at equilibrium (%) |
| --- | --- | --- | --- | --- |
| CC(=S)CC(=O)O | C=C(S)C=C(O)O | 93 | 95 | <1 |
| CC(=S)CC(=O)O | CC(S)=CC(=O)O | -22 | -19 | >99 |
| CC(=S)CC(=O)O | C=C(S)CC(=O)O | 8 | 9 | 2 |
| C#CCC(=S)OCO | C#CC=C(S)OCO | 36 | 34 | <1 |
| CC(=O)c1cc(S(C)(=O)=O)n[nH]1 | C=C(O)C1C=C(S(C)(=O)=O)N=N1 | 186 | 188 | <1 |
| CC(=O)c1cc(S(C)(=O)=O)n[nH]1 | CC(O)=C1C=C(S(C)(=O)=O)N=N1 | 91 | 93 | <1 |
| CC(=O)c1cc(S(C)(=O)=O)n[nH]1 | C=C(O)c1cc(S(C)(=O)=O)[nH]n1 | 47 | 50 | <1 |
| CC(=O)c1cc(S(C)(=O)=O)n[nH]1 | C=C(O)c1cc(S(C)(=O)=O)n[nH]1 | 51 | 53 | <1 |
| CCc1cc(S)nnn1 | CCc1cc(=S)nn[nH]1 | 27 | 27 | <1 |
| CCc1cc(S)nnn1 | CCc1cc(=S)[nH]nn1 | -16 | -15 | >99 |
| CCc1cc(S)nnn1 | CCC1=NN=NC(=S)C1 | 100 | 100 | <1 |